Electron affinities of radicals (computed, isolated molecules, 298.15 K, ±0.02 eV)

radical: anion; electron affinity (eV)
- CCC1=Nc2ccccc2[N]1: CCc1nc2ccccc2[n-]1; 3.065